**Computed conformers (isolated molecules, atoms numbered as in the SMILES, hydrogens last, ±0.4 kJ/mol)**

**COC(=O)[C@H](N)[C@]12CC[C@@H](NN)[C@]1(C(=O)OC)CC2**

conformer	shape	relative energy (kJ/mol)
1	C1-O2-C3-O4 2°; O2-C3-C5-N6 -132°; C3-C5-N6-H24 -47°; C3-C5-C7-C8 -79°; C9-C10-N11-N12 -173°	0.00
2	C1-O2-C3-O4 4°; O2-C3-C5-N6 -133°; C3-C5-N6-H24 68°; C3-C5-C7-C8 51°; C9-C10-N11-N12 -176°	6.78
3	C1-O2-C3-O4 0°; O2-C3-C5-N6 55°; C3-C5-N6-H24 -54°; C3-C5-C7-C8 -71°; C9-C10-N11-N12 -74°	11.91
4	C1-O2-C3-O4 2°; O2-C3-C5-N6 -143°; C3-C5-N6-H24 74°; C3-C5-C7-C8 -82°; C9-C10-N11-N12 -69°; hydrogen bond N11-H···O15 2.09 Å	12.55

**COC(=O)[C@H](N)[C@]12CC[C@@H](NN)[C@@]1(C(=O)OC)CC2**

conformer	shape	relative energy (kJ/mol)
1	C1-O2-C3-O4 4°; O2-C3-C5-N6 -161°; C3-C5-N6-H24 -163°; C3-C5-C7-C8 57°; C9-C10-N11-N12 -66°	0.00
2	C1-O2-C3-O4 2°; O2-C3-C5-N6 -178°; C3-C5-N6-H24 -46°; C3-C5-C7-C8 52°; C9-C10-N11-N12 -67°	0.72
3	C1-O2-C3-O4 0°; O2-C3-C5-N6 -63°; C3-C5-N6-H24 59°; C3-C5-C7-C8 72°; C9-C10-N11-N12 -69°	2.36
4	C1-O2-C3-O4 -2°; O2-C3-C5-N6 -68°; C3-C5-N6-H24 -61°; C3-C5-C7-C8 -179°; C9-C10-N11-N12 -60°; hydrogen bond N6-H···O15 2.04 Å	2.91
5	C1-O2-C3-O4 -1°; O2-C3-C5-N6 -87°; C3-C5-N6-H24 69°; C3-C5-C7-C8 -59°; C9-C10-N11-N12 -73°	3.66